## Proton affinities, computed (isolated molecules, 298.15 K, ±0.02 eV)

### CP(C)CNc1c(C(=O)O)ccc(O)c1Cl

ion formed: atom; proton affinity (eV)
- C[PH+](C)CNc1c(C(=O)O)ccc(O)c1Cl: P; 10.044
- CP(C)C[NH2+]c1c(C(=O)O)ccc(O)c1Cl: N; 9.829
- CP(C)CNc1c(C(=O)O)ccc([OH2+])c1Cl: O; 7.805

### C#CCNc1cccc(C(F)(F)F)c1

- C#CC[NH2+]c1cccc(C(F)(F)F)c1: N; 9.120

### O=C1CCC1CF

- [OH+]=C1CCC1CF: O; 8.355

### CN(C)C1CCCC1F

- C[NH+](C)C1CCCC1F: N; 10.086

### CCCC(N)COC(C)=O

- CCCC([NH3+])COC(C)=O: N; 9.936

### CSC(=O)C=CC(O)CO

- CSC(=[OH+])C=CC(O)CO: O; 9.219
- C[SH+]C(=O)C=CC(O)CO: S; 8.337

### N#CC1CCCC(N)O1

- N#CC1CCCC([NH3+])O1: N; 9.127
- [NH+]#CC1CCCC(N)O1: N; 8.259

### CC(=O)Nc1c[nH]c2cc(OC(C)=O)ccc12

- CC(=O)Oc1ccc2c(NC(C)=[OH+])c[nH]c2c1: O; 9.510
- CC(=O)Nc1c[nH]c2cc(OC(C)=[OH+])ccc12: O; 8.897
- CC(=O)Nc1c[nH]c2cc([OH+]C(C)=O)ccc12: O; 8.064

### Nc1ccc(CCCO)cc1

- [NH3+]c1ccc(CCCO)cc1: N; 9.282
- Nc1ccc(CCC[OH2+])cc1: O; 8.858

### CC(C)(C)c1nc(C(O)c2ccncc2)cc2[nH]nc(C=NO)c12

- CC(C)(C)c1[nH+]c(C(O)c2ccncc2)cc2[nH]nc(C=NO)c12: N; 10.200
- CC(C)(C)c1nc(C(O)c2cc[nH+]cc2)cc2[nH]nc(C=NO)c12: N; 9.953
- CC(C)(C)c1nc(C(O)c2ccncc2)cc2[nH]nc(C=[NH+]O)c12: N; 9.564
- CC(C)(C)c1nc(C(O)c2ccncc2)cc2[nH][nH+]c(C=NO)c12: N; 9.463